Calculated electron affinities of radicals (isolated molecules, 298.15 K, from a machine-learned potential, ±0.5 kcal/mol):

| radical | anion | electron affinity (kcal/mol) |
| --- | --- | --- |
| C#CCOc1cccc(NC([CH2])=O)c1 | C#CCOc1cccc(NC([CH2-])=O)c1 | 48.5 |
| O=C(O)[CH]C=CCC(F)(F)F | O=C(O)[CH-]C=CCC(F)(F)F | 50.2 |
| C#CCC=N[CH]S(C)(=O)=O | C#CCC=N[CH-]S(C)(=O)=O | 52.2 |
| [O]Cc1ccc(Cc2ccccc2)s1 | [O-]Cc1ccc(Cc2ccccc2)s1 | 52.8 |
| CN(C)C1=CC(F)=N[N]1 | CN(C)c1cc(F)n[n-]1 | 53.5 |
| [CH2]C(=O)Nc1cc2cccc(C3CC3)c2[nH]1 | [CH2-]C(=O)Nc1cc2cccc(C3CC3)c2[nH]1 | 53.6 |
| [O]CCc1c(C(=O)OCS)cc(Cl)n1C(F)(F)F | O=C(OCS)c1cc(Cl)n(C(F)(F)F)c1CC[O-] | 54.2 |
| C#CCC=NCS([CH2])(=O)=O | C#CCC=NCS([CH2-])(=O)=O | 55.3 |
| C=CC1=C[N]C(C2CC2)=N1 | C=Cc1c[n-]c(C2CC2)n1 | 55.9 |
| COCOC(=O)[C](O)C#N | COCOC(=O)[C-](O)C#N | 59.5 |
| CC(=O)[N]c1cc2cccc(C3CC3)c2[nH]1 | CC(=O)[N-]c1cc2cccc(C3CC3)c2[nH]1 | 59.9 |
| CC(=O)NC1=Cc2cccc(C3CC3)c2[N]1 | CC(=O)Nc1cc2cccc(C3CC3)c2[n-]1 | 61.7 |
| O=Cc1cscc1[S] | O=Cc1cscc1[S-] | 62.5 |
| C#CCOc1cccc([N]C(C)=O)c1 | C#CCOc1cccc([N-]C(C)=O)c1 | 64.1 |
| O=C(OC[S])c1cc(Cl)n(C(F)(F)F)c1CCO | O=C(OC[S-])c1cc(Cl)n(C(F)(F)F)c1CCO | 69.5 |
| [C]#Cc1cccc2ccc(F)cc12 | [C-]#Cc1cccc2ccc(F)cc12 | 77.4 |
| COCOC(=O)C([O])C#N | COCOC(=O)C([O-])C#N | 78.0 |
| [C]#CCC=NCS(C)(=O)=O | [C-]#CCC=NCS(C)(=O)=O | 82.0 |
| [C]#CCOc1cccc(NC(C)=O)c1 | [C-]#CCOc1cccc(NC(C)=O)c1 | 82.1 |
| [O]C(=O)CC=CCC(F)(F)F | O=C([O-])CC=CCC(F)(F)F | 86.0 |